Calculated electron affinities of radicals (isolated molecules, 298.15 K, machine-learned potential, ±0.4 kcal/mol)

radical	anion	electron affinity (kcal/mol)
[C]#CCC(=O)CCl	[C-]#CCC(=O)CCl	79.6
C#C[CH]C(=O)CCl	C#C[CH-]C(=O)CCl	57.3
C#CCC(=O)[CH]Cl	C#CCC(=O)[CH-]Cl	51.7
[C]#CCC(=O)CN	[C-]#CCC(=O)CN	78.0
C#C[CH]C(=O)CN	C#C[CH-]C(=O)CN	52.1
C#CCC(=O)[CH]N	C#CCC(=O)[CH-]N	29.1
C#CCC(=O)C[NH]	C#CCC(=O)C[NH-]	33.4
[C]#CCC(=O)CN[N+](=O)[O-]	[C-]#CCC(=O)CN[N+](=O)[O-]	84.8
C#C[CH]C(=O)CN[N+](=O)[O-]	C#C[CH-]C(=O)CN[N+](=O)[O-]	67.3
C#CCC(=O)[CH]N[N+](=O)[O-]	C#CCC(=O)[CH-]N[N+](=O)[O-]	58.3
[C]#CCC(=O)COP(=O)(OC)OC	[C-]#CCC(=O)COP(=O)(OC)OC	80.3
C#C[CH]C(=O)COP(=O)(OC)OC	C#C[CH-]C(=O)COP(=O)(OC)OC	58.9
C#CCC(=O)[CH]OP(=O)(OC)OC	C#CCC(=O)[CH-]OP(=O)(OC)OC	54.9